Isomers (calculated, gas phase, 298.15 K):

**C7H8N2S (±1.9 kJ/mol)**

| isomer | enthalpy above the lowest of these (kJ/mol) |
| --- | --- |
| C=Cc1ccnc(SC)n1 | 0 |
| CN(C)c1ccc(C#N)s1 | 32 |

**C5H13NS (±1.4 kJ/mol)**

| isomer | enthalpy above the lowest of these (kJ/mol) |
| --- | --- |
| CSC(C)(C)CN | 8 |
| CSCC(C)(C)N | 0 |
| CC(C)(CN)CS | 1 |

**C9H12F2O (±0.9 kJ/mol)**

| isomer | enthalpy above the lowest of these (kJ/mol) |
| --- | --- |
| C=CC[C@H]1CC[C@@H](C(F)F)C1=O | 2 |
| C=CC[C@H]1CC[C@H](C(F)F)C1=O | 0 |

**C11H16F3NO4 (±3 kJ/mol)**

| isomer | enthalpy above the lowest of these (kJ/mol) |
| --- | --- |
| CC(=O)N[C@H]1CCCC[C@H](OC(F)(F)F)[C@@H]1C(=O)O | 0 |
| COC(=O)[C@H]1[C@@H](OCCCN)[C@]1(C(C)=O)C(F)(F)F | 247 |

**C10H11FO4 (±3 kJ/mol)**

| isomer | enthalpy above the lowest of these (kJ/mol) |
| --- | --- |
| O=C(OCCF)OCOc1ccccc1 | 75 |
| COC(=O)CC(O)(O)c1ccc(F)cc1 | 0 |
| COc1ccc(COC(=O)OCF)cc1 | 68 |

**C10H18 (±0.8 kJ/mol)**

| isomer | enthalpy above the lowest of these (kJ/mol) |
| --- | --- |
| C=C[C@H]1CCC[C@@H]1C(C)C | 0 |
| C=C[C@H]1CCC[C@H]1C(C)C | 1 |